**Bond lengths and angles (calculated, isolated molecules, atoms numbered as in the SMILES, hydrogens last)**

Cc1ccc(S(C)(=O)=O)o1:

bond,length (Å)
C1-C2,1.481
C2:C3,1.360
C3:C4,1.428
C4:C5,1.356
C5-S6,1.742
S6-C7,1.764
S6=O8,1.429
S6=O9,1.431
C5:O10,1.361
O10:C2,1.362
C1-H11,1.089
C1-H12,1.086
C1-H13,1.089
C3-H14,1.075
C4-H15,1.075
C7-H16,1.087
C7-H17,1.088
C7-H18,1.086

angle,value (degrees)
C1-C2-C3,133.5
C1-C2-O10,116.4
C3-C2-O10,110.1
C2-C3-C4,106.8
C3-C4-C5,105.4
C4-C5-S6,130.4
C4-C5-O10,111.3
S6-C5-O10,118.3
C5-S6-C7,103.4
C5-S6-O8,108.9
C5-S6-O9,105.7
C7-S6-O8,107.7
C7-S6-O9,108.7
O8-S6-O9,121.2

ClCc1ccc(C2CC2)o1:

bond,length (Å)
Cl1-C2,1.802
C2-C3,1.470
C3:C4,1.357
C4:C5,1.430
C5:C6,1.359
C6-C7,1.465
C7-C8,1.510
C8-C9,1.500
C6:O10,1.365
O10:C3,1.362
C9-C7,1.501
C2-H11,1.084
C2-H12,1.085
C4-H13,1.076
C5-H14,1.075
C7-H15,1.081
C8-H16,1.079
C8-H17,1.079
C9-H18,1.078
C9-H19,1.079

angle,value (degrees)
Cl1-C2-C3,112.1
C2-C3-C4,132.8
C2-C3-O10,117.0
C4-C3-O10,110.3
C3-C4-C5,106.2
C4-C5-C6,106.5
C5-C6-C7,133.6
C5-C6-O10,109.9
C7-C6-O10,116.5
C6-C7-C8,119.2
C6-C7-C9,118.8
C8-C7-C9,59.8
C7-C8-C9,59.8
C8-C9-C7,60.4

ClCc1ccc([C@@H]2CO2)o1:

bond,length (Å)
Cl1-C2,1.799
C2-C3,1.471
C3:C4,1.358
C4:C5,1.430
C5:C6,1.358
C6-C7,1.465
C7-C8,1.463
C8-O9,1.428
C6:O10,1.359
O10:C3,1.361
O9-C7,1.434
C2-H11,1.085
C2-H12,1.084
C4-H13,1.076
C5-H14,1.076
C7-H15,1.083
C8-H16,1.082
C8-H17,1.082

angle,value (degrees)
Cl1-C2-C3,112.0
C2-C3-C4,132.9
C2-C3-O10,116.7
C4-C3-O10,110.3
C3-C4-C5,106.2
C4-C5-C6,106.2
C5-C6-C7,132.1
C5-C6-O10,110.4
C7-C6-O10,117.6
C6-C7-C8,121.9
C6-C7-O9,116.8
C8-C7-O9,59.1
C7-C8-O9,59.5
C8-O9-C7,61.5

2-chloromethylfuran (ClCc1ccco1):

bond,length (Å)
Cl1-C2,1.775
C2-C3,1.485
C3:C4,1.354
C4:C5,1.435
C5:C6,1.352
C6:O7,1.363
O7:C3,1.362
C2-H8,1.087
C2-H9,1.087
C4-H10,1.074
C5-H11,1.075
C6-H12,1.074

angle,value (degrees)
Cl1-C2-C3,111.0
C2-C3-C4,134.8
C2-C3-O7,114.5
C4-C3-O7,110.7
C3-C4-C5,105.9
C4-C5-C6,106.2
C5-C6-O7,110.5
C6-O7-C3,106.6

Clc1ccc(-c2ccc(C3CC3)o2)cc1:

bond,length (Å)
Cl1-C2,1.731
C2:C3,1.387
C3:C4,1.389
C4:C5,1.397
C5-C6,1.453
C6:C7,1.362
C7:C8,1.429
C8:C9,1.359
C9-C10,1.463
C10-C11,1.508
C11-C12,1.498
C9:O13,1.362
C5:C14,1.399
C14:C15,1.386
C15:C2,1.390
O13:C6,1.368
C12-C10,1.510
C3-H16,1.080
C4-H17,1.080
C7-H18,1.076
C8-H19,1.075
C10-H20,1.080
C11-H21,1.079
C11-H22,1.079
C12-H23,1.079
C12-H24,1.079
C14-H25,1.081
C15-H26,1.080

angle,value (degrees)
Cl1-C2-C3,119.6
Cl1-C2-C15,119.5
C3-C2-C15,120.9
C2-C3-C4,119.4
C3-C4-C5,120.8
C4-C5-C6,120.9
C4-C5-C14,118.7
C6-C5-C14,120.4
C5-C6-C7,133.8
C5-C6-O13,116.8
C7-C6-O13,109.5
C6-C7-C8,106.6
C7-C8-C9,106.5
C8-C9-C10,133.1

Clc1ccc(-c2ccncc2)o1:

bond,length (Å)
Cl1-C2,1.692
C2:C3,1.355
C3:C4,1.428
C4:C5,1.362
C5-C6,1.452
C6:C7,1.394
C7:C8,1.389
C8:N9,1.335
N9:C10,1.337
C10:C11,1.386
C5:O12,1.370
O12:C2,1.350
C11:C6,1.396
C3-H13,1.074
C4-H14,1.075
C7-H15,1.079
C8-H16,1.082
C10-H17,1.082
C11-H18,1.080

angle,value (degrees)
Cl1-C2-C3,131.8
Cl1-C2-O12,116.4
C3-C2-O12,111.8
C2-C3-C4,105.2
C3-C4-C5,106.9
C4-C5-C6,133.5
C4-C5-O12,109.7
C6-C5-O12,116.8
C5-C6-C7,121.6
C5-C6-C11,120.8
C7-C6-C11,117.5
C6-C7-C8,118.8
C7-C8-N9,124.2
C8-N9-C10,116.5